**Computed geometry (isolated molecules, Å, at the energy minimum)**

C1=C(c2ccco2)[C@H]1Cc1ccccc1, C14H12O:

27
C1=C(c2ccco2)[C@H]1Cc1ccccc1 C14H12O
H 2.195 -0.483 -3.690
C 0.488 -1.826 -3.757
H -0.458 -1.919 1.608
C 0.789 2.636 0.446
H -2.199 -0.210 2.264
C -1.682 -0.124 1.305
C 1.295 1.821 2.649
H -2.414 0.209 0.567
C -0.972 -1.839 -0.553
C -0.571 0.883 1.419
C 1.580 2.675 1.589
H 1.389 -0.180 -1.076
C 0.227 0.935 2.563
H -2.802 -3.106 0.001
C -1.161 -1.491 0.893
C 0.951 -0.798 -1.841
H 0.006 0.277 3.394
H -0.885 1.716 -0.531
C -0.148 -1.591 -1.681
C -0.276 1.745 0.363
H 0.393 -2.241 -4.743
H 1.900 1.849 3.545
C -1.974 -2.424 0.043
O -0.441 -2.228 -2.855
H 2.406 3.369 1.656
C 1.364 -0.954 -3.197
H 0.999 3.301 -0.381

Rotational constants (GHz): 1.029, 0.405, 0.313

C1=C(c2cccs2)[C@H]1c1ccncc1, C12H9NS:

23
C1=C(c2cccs2)[C@H]1c1ccncc1 C12H9NS
H -2.209 0.387 -0.320
H 2.504 -1.843 -2.272
C 1.935 -2.040 -1.373
C 0.118 1.195 1.038
H -2.329 4.554 -1.534
H -0.197 -0.563 2.386
C 0.511 -2.598 0.857
N 1.636 -3.323 -1.141
C 0.391 -0.196 1.547
C 1.206 1.057 1.732
H -0.056 -2.875 1.736
C 0.933 -3.576 -0.035
H 0.694 -4.617 0.147
C -2.614 2.408 -1.143
C -2.015 3.635 -1.069
S -0.608 3.605 -0.098
H 1.837 0.023 -0.795
C 1.562 -0.992 -0.543
C -1.920 1.424 -0.397
H -3.513 2.219 -1.709
H 2.113 1.457 2.145
C -0.804 1.924 0.230
C 0.829 -1.265 0.610

Rotational constants (GHz): 1.473, 0.316, 0.298

C1=CC1C1CCC1, C7H10:

17
C1=CC1C1CCC1 C7H10
H -3.380 0.106 0.628
H -0.275 1.479 -1.767
C 1.705 0.512 -1.201
C -0.949 -0.089 1.014
C -0.081 -0.166 -0.208
H 1.764 -1.495 -0.129
H -0.567 0.598 1.769
C -1.763 -1.267 1.483
H -0.519 -0.863 -0.927
H -1.740 -2.237 1.941
H 2.584 1.150 -1.138
H 1.712 -0.010 -2.157
H 0.408 1.956 -0.199
C 1.428 -0.464 -0.037
C 0.325 1.145 -0.924
H 1.786 -0.053 0.908
C -2.438 -0.302 0.943

Rotational constants (GHz): 7.481, 1.656, 1.461

C1=CC1Cc1ccccc1, C10H10:

20
C1=CC1Cc1ccccc1 C10H10
C -2.456 -0.568 -0.210
C 1.096 1.760 -1.210
H 2.740 1.075 -2.412
C 0.241 1.465 -0.153
C 2.189 -0.359 -0.909
C 2.073 0.847 -1.592
C -1.864 -0.809 1.149
H -0.115 -0.710 2.380
C 1.332 -0.647 0.147
H -2.541 -1.057 1.964
H -1.528 -2.640 -0.472
H -2.986 0.117 -0.844
H 1.427 -1.587 0.677
H 1.001 2.701 -1.733
C 0.349 0.260 0.540
C -0.614 -0.082 1.639
H -0.517 2.179 0.142
H 2.949 -1.072 -1.197
C -1.854 -1.705 -0.057
H -0.922 0.831 2.154

Rotational constants (GHz): 2.759, 0.955, 0.912

C1=CC1Oc1ccccc1, C9H8O:

18
C1=CC1Oc1ccccc1 C9H8O
C 1.352 1.200 0.373
H -2.508 -0.813 -2.164
H -1.311 -0.172 2.800
H -1.161 -1.082 0.523
O 0.646 -0.245 -1.324
H 1.931 2.494 1.969
H -0.169 -1.548 -4.153
H 0.225 1.620 3.545
H 0.067 -2.229 -1.148
C -0.153 -1.339 -1.729
C 1.255 1.711 1.657
C -1.485 -1.092 -2.330
C -0.479 -0.306 0.834
C -0.521 -1.393 -3.152
C 0.297 1.221 2.544
C -0.561 0.216 2.124
H 2.089 1.568 -0.326
C 0.484 0.189 -0.042

Rotational constants (GHz): 4.090, 0.819, 0.709

C=C(C)C1=C[C@H]1C(C)(C)C, C10H16:

26
C=C(C)C1=C[C@H]1C(C)(C)C C10H16
H 2.929 1.231 -0.484
H 1.766 1.767 -2.643
C -0.939 -0.838 0.230
H -0.729 2.027 -0.813
C 1.123 0.898 -2.494
C 2.268 0.375 -0.343
C -0.116 -1.334 2.446
C 0.065 -0.640 -0.868
H -2.294 -0.500 -1.590
H 0.071 1.644 0.711
H 0.896 -1.314 2.068
H -3.154 -1.871 1.538
C -2.583 -1.126 2.093
H 0.169 1.090 -2.988
H -3.052 -0.159 1.911
H 0.576 -1.525 -1.253
H 1.591 0.043 -2.986
H 0.863 2.705 -0.461
H -0.265 -1.545 3.495
C -1.437 -0.613 -0.953
C 0.914 0.620 -1.006
C 0.237 1.819 -0.353
H 2.151 0.210 0.729
H -2.650 -1.353 3.155
C -1.156 -1.109 1.631
H 2.757 -0.502 -0.771

Rotational constants (GHz): 2.412, 0.815, 0.726